# Calculated reaction enthalpies from bond strengths (isolated molecules, 298.15 K, bond dissociation enthalpies in kcal/mol, from a machine-learned potential, ±0.5 kcal/mol)

N#Cc1cscc1[N+](=O)[O-] + N (ammonia) → N[N+](=O)[O-] + N#Cc1ccsc1: ΔH 9.2 kcal/mol
  broken: N-C in N#Cc1cscc1[N+](=O)[O-] 70.8, N-H in N (ammonia) 107.2
  formed: N-N in N[N+](=O)[O-] 51.5, C-H in N#Cc1ccsc1 117.3